**Isomers, computed (isolated molecules, 298.15 K)**

C11H14N2O3 (±0.7 kcal/mol):

isomer: relative enthalpy (kcal/mol)
COC(=O)CNC(=O)[C@H](N)c1ccccc1: 14.9
NC(=O)COC(=O)[C@H](N)Cc1ccccc1: 8.3
N[C@H](Cc1ccccc1)C(=O)NCC(=O)O: 2.4
N[C@H](C(=O)O)C(=O)NCCc1ccccc1: 0.0

C16H23NS (±0.3 kcal/mol):

c1ccc(SC[C@H]2CCC[C@@H]3CCN[C@@H]3C2)cc1: 2.2
c1ccc(SC[C@H]2CCC[C@@H]3CCN[C@H]3C2)cc1: 2.0
c1ccc(SC[C@H]2CCC[C@H]3CCN[C@@H]3C2)cc1: 0.8
c1ccc(SC[C@H]2CCC[C@H]3CCN[C@H]3C2)cc1: 0.0

C8H14O4S (±0.2 kcal/mol):

C=C[C@H](OC(=O)CCCO)[S@@](C)=O: 2.5
C=C[C@H](OC(=O)CCCO)[S@](C)=O: 0.0

C11H8F3N5O4S (±0.3 kcal/mol):

COc1ncc(/N=C(\C=O)c2nnon2)c(OC(F)(F)F)c1SC: 4.1
COc1ncc(/N=C(/C=O)c2nnon2)c(OC(F)(F)F)c1SC: 0.0

C7H10O3 (±0.2 kcal/mol):

C=C(C)/C=C\OCC(=O)O: 2.0
C=C(C)/C=C/OCC(=O)O: 0.0

C3H9O6PS (±0.5 kcal/mol):

CO[P@](=O)(O)OCS(C)(=O)=O: 3.9
C[S@](=O)[C@H](CO)OP(=O)(O)O: 0.0

C10H11NO4 (±0.2 kcal/mol):

COC/C(O)=C\c1ccc([N+](=O)[O-])cc1: 2.6
COC/C(O)=C/c1ccc([N+](=O)[O-])cc1: 0.0

C8H9BO3 (±0.5 kcal/mol):

OB(O)C1=C[C@H](c2ccco2)C1: 57.1
OB(O)C=C=CCc1ccco1: 56.1
CC(=O)OB(O)c1ccccc1: 0.0